**Calculated bonds broken and formed (gas phase, 298.15 K, bond dissociation enthalpies in kJ/mol, machine-learned potential, ±2 kJ/mol)**

O=C(Cc1ccccc1)NCCl + O (water) -> O=C(CO)NCCl + c1ccccc1 (benzene): ΔH 62.2 kJ/mol
  broken: C-C in O=C(Cc1ccccc1)NCCl 425.8, O-H in O (water) 496.4
  formed: C-O in O=C(CO)NCCl 389.0, C-H in c1ccccc1 (benzene) 471.0

O=C(O)CC(=O)NCCc1ccccc1 + [H][H] (hydrogen) -> O=CCC(=O)NCCc1ccccc1 + O (water): ΔH 25.7 kJ/mol
  broken: C-O in O=C(O)CC(=O)NCCc1ccccc1 462.9, H-H in [H][H] (hydrogen) 435.4
  formed: C-H in O=CCC(=O)NCCc1ccccc1 376.2, O-H in O (water) 496.4

O=C(O)CC(=O)NCCl + [H][H] (hydrogen) -> O=CO (formic acid) + CC(=O)NCCl: ΔH -9.9 kJ/mol
  broken: C-C in O=C(O)CC(=O)NCCl 380.1, H-H in [H][H] (hydrogen) 435.4
  formed: C-H in O=CO (formic acid) 411.6, C-H in CC(=O)NCCl 413.8